Geometry, calculated (isolated molecules, Å, at the energy minimum)

28
C9H18O
H 2.05 0.11 1.77
C 1.05 -0.24 1.51
H 1.67 -0.69 -2.25
H 0.65 -0.67 -3.69
C 0.16 1.60 -2.21
C -1.41 0.68 0.32
O 0.93 0.10 0.13
H -0.53 2.34 -1.79
H -2.09 0.94 2.36
H 0.20 1.77 -3.29
H 0.10 0.20 3.38
C 0.03 0.52 2.34
H 0.28 1.58 2.31
H -0.62 -1.19 -0.32
H 0.03 -2.17 1.54
H 0.35 -1.85 -2.41
H -2.40 0.49 -0.11
H -1.20 1.75 0.20
H -1.29 0.03 -2.31
C -0.28 0.17 -1.92
C -0.37 -0.13 -0.43
C 1.01 -1.75 1.73
H 1.28 -1.97 2.76
C 0.65 -0.82 -2.61
H -1.70 -0.71 1.93
H 1.15 1.79 -1.80
C -1.39 0.33 1.80
H 1.73 -2.23 1.07

Structure: CC(C)[C@@H]1CCC[C@@H](C)O1

23
C7H13NO2
H -0.26 1.69 -1.62
C 0.41 1.43 -0.79
H -0.98 2.89 1.12
H -2.14 2.18 -0.02
H -2.05 1.59 1.64
H -1.02 -1.28 2.05
N -0.16 -1.80 1.99
H -1.02 -2.08 -0.71
H 0.24 0.74 1.22
O 1.50 -2.53 0.63
C 0.45 -1.93 0.79
H 0.26 -2.22 2.79
H 1.95 0.64 -2.09
O -1.15 -0.24 0.05
H -0.04 -0.77 -2.42
C 0.58 -0.94 -1.54
C -0.43 0.96 0.38
H 1.25 -1.77 -1.74
H 2.08 0.12 -0.42
C -0.32 -1.31 -0.38
C -1.47 1.97 0.81
H 0.95 2.33 -0.50
C 1.37 0.33 -1.22

Structure: C[C@@H]1CCC[C@@H](C(N)=O)O1

21
C7H12O2
H -1.52 -1.13 2.57
H -0.60 1.18 -2.01
H -1.82 0.95 0.32
H 1.14 1.51 -2.00
O 2.95 -0.05 -0.99
C -0.82 0.87 0.76
C 0.59 -0.45 -1.34
C -1.43 -1.46 1.54
H -1.12 -2.50 1.52
H -2.41 -1.39 1.06
C 0.18 1.67 -0.06
H -0.12 2.71 -0.14
C 2.00 -0.77 -0.85
H 0.51 -0.91 -2.32
C -0.44 -0.60 0.79
H -0.88 1.25 1.78
O -0.35 -1.13 -0.53
H 2.09 -1.76 -0.37
H 0.55 -0.69 1.27
H 1.15 1.66 0.44
C 0.33 1.04 -1.44

Structure: C[C@@H]1CCC[C@@H](C=O)O1

21
C7H12O2
H -2.43 -0.96 -0.69
H 2.38 1.98 1.16
C 0.91 0.78 0.14
H 0.84 -2.62 -1.62
H -0.47 -0.10 -1.90
H 3.06 0.82 0.00
C -0.21 0.96 1.14
C -1.52 -0.74 -0.13
C 2.28 0.97 0.75
H -0.03 0.29 1.99
O -1.08 -2.77 -2.22
H -1.80 1.38 -0.25
H 0.77 1.49 -0.69
H -1.40 -1.51 0.64
O 0.89 -0.54 -0.41
C -1.56 0.64 0.51
H 2.43 0.25 1.55
H -0.20 1.99 1.52
H -2.36 0.69 1.26
C -0.17 -2.19 -1.69
C -0.33 -0.82 -1.07

Structure: C[C@@H]1CCC[C@H](C=O)O1

24
C7H15NO
C 0.75 -1.48 1.17
C -0.08 1.72 -0.53
H -0.14 1.83 -1.61
C 1.35 1.37 -0.12
C -1.04 0.62 -0.10
H -1.15 -2.15 1.27
H -1.03 0.55 0.99
C 1.71 -0.00 -0.67
H 1.75 -1.89 1.35
H -0.39 2.66 -0.08
N -0.24 -2.47 1.56
H 1.76 0.06 -1.76
C 0.68 -1.06 -0.30
H 1.42 1.37 0.97
C -2.45 0.86 -0.58
H -2.83 1.80 -0.18
H -0.08 -3.34 1.06
H 2.70 -0.32 -0.32
H -3.11 0.05 -0.26
H 0.65 -0.62 1.82
O -0.64 -0.64 -0.65
H -2.47 0.91 -1.67
H 2.05 2.12 -0.48
H 0.83 -1.95 -0.91

Structure: C[C@@H]1CCC[C@@H](CN)O1

24
C7H15NO
C 2.33 0.45 -0.06
C -0.84 -0.83 1.72
H 1.11 -1.30 -0.17
H -0.78 -1.90 1.51
C -2.06 0.50 -1.69
H -2.76 -0.69 0.73
H -1.08 -1.27 -0.97
H -1.61 0.44 -2.68
H 3.08 -0.01 0.60
H -3.06 0.05 -1.74
H 1.26 -0.74 2.23
C -1.21 -0.22 -0.67
H -1.22 -0.73 2.74
N 2.76 0.28 -1.44
C -1.79 -0.18 0.73
H 2.21 1.50 0.25
C 0.54 -0.21 1.60
H -2.16 1.55 -1.41
H 0.51 0.83 1.93
H 3.61 0.80 -1.62
C 1.01 -0.25 0.16
H 2.05 0.67 -2.05
H -1.96 0.86 1.00
O 0.07 0.40 -0.69

Structure: C[C@@H]1CCC[C@H](CN)O1